## Proton affinities, calculated (gas phase, 298.15 K, ±0.5 kcal/mol)

### CCNC(=O)c1cccc(C(N)=O)c1

ion formed: atom | proton affinity (kcal/mol)
CCNC(=[OH+])c1cccc(C(N)=O)c1: O | 217.9
CCNC(=O)c1cccc(C(N)=[OH+])c1: O | 213.3

### c1n[nH]c2c1NCCC2

c1[nH+][nH]c2c1NCCC2: N | 224.7
c1n[nH]c2c1[NH2+]CCC2: N | 220.5

### Nc1cscc1Br

[NH3+]c1cscc1Br: N | 207.3

### CN(C)c1cc2ccc(Br)cc2o1

C[NH+](C)c1cc2ccc(Br)cc2o1: N | 213.2

### CC#CC=CC=CO

CC#CC=CC=C[OH2+]: O | 190.1

### CC#CCC(=O)N=[N+]=[N-]

CC#CCC(=[OH+])N=[N+]=[N-]: O | 200.7

### CN(C)c1cccc2cc(C#N)[nH]c12

C[NH+](C)c1cccc2cc(C#N)[nH]c12: N | 216.1
CN(C)c1cccc2cc(C#[NH+])[nH]c12: N | 198.5